Reaction thermochemistry (calculated, gas phase, 298.15 K, ±3 kJ/mol)

{"reaction": "CC(=O)CCCCC(C)(C)C + O → CC(C)(C)CCCCC(C)(O)O", "type": "hydration of the carbonyl group", "delta_h_kj_per_mol": -16, "delta_g_kj_per_mol": 35, "log10_k": -6.1}
{"reaction": "CC(=O)CCCCC(C)(C)C + C → CCC(C)(C)C + CCCC(C)=O", "type": "exchange of groups with methane", "delta_h_kj_per_mol": 12, "delta_g_kj_per_mol": 2, "log10_k": -0.3}
{"reaction": "CC(=O)CCCCC(C)(C)C + [H][H] → CC(O)CCCCC(C)(C)C", "type": "hydrogenation of the C=O bond", "delta_h_kj_per_mol": -53, "delta_g_kj_per_mol": -16, "log10_k": 2.9}
{"reaction": "CC(=O)CCCCC(C)(C)C + CO → COC(C)(O)CCCCC(C)(C)C", "type": "addition of methanol to the carbonyl group", "delta_h_kj_per_mol": -32, "delta_g_kj_per_mol": 27, "log10_k": -4.7}